Bonds broken and formed, computed (isolated molecules, 298.15 K, bond dissociation enthalpies in kcal/mol, from a machine-learned potential, ±0.5 kcal/mol)

CC(CC#N)C(N)=O + OO → O + CC(O)(CC#N)C(N)=O: ΔH -69.3 kcal/mol
  broken: H-C in CC(CC#N)C(N)=O 93.0, O-O in OO 50.1
  formed: H-O in O 118.6, C-O in CC(O)(CC#N)C(N)=O 93.8

CC(CC(=O)O)N(C)C + O → CC(CO)N(C)C + O=CO: ΔH 18.5 kcal/mol
  broken: C-C in CC(CC(=O)O)N(C)C 95.2, O-H in O 118.6
  formed: C-O in CC(CO)N(C)C 96.9, C-H in O=CO 98.4

CC(CC(N)=O)C(N)=O + ClCl → CC(C(N)=O)C(Cl)C(N)=O + Cl: ΔH -26.6 kcal/mol
  broken: C-H in CC(CC(N)=O)C(N)=O 93.3, Cl-Cl in ClCl 57.8
  formed: C-Cl in CC(C(N)=O)C(Cl)C(N)=O 74.7, H-Cl in Cl 103.0

CC(CC(N)=O)C1CC1 + C → CC(C)(CC(N)=O)C1CC1 + [H][H]: ΔH 12.4 kcal/mol
  broken: C-H in CC(CC(N)=O)C1CC1 95.3, C-H in C 104.7
  formed: C-C in CC(C)(CC(N)=O)C1CC1 83.5, H-H in [H][H] 104.1